# Calculated electron affinities of radicals (isolated molecules, 298.15 K, ±0.02 eV)

{"radical": "[NH]C(=O)CCCCCF", "anion": "[NH-]C(=O)CCCCCF", "electron_affinity_ev": 2.996}
{"radical": "NC(=O)[CH]CCCCF", "anion": "NC(=O)[CH-]CCCCF", "electron_affinity_ev": 1.699}